Isomers (computed, isolated molecules, 298.15 K)

**C8H14O4 (±0.5 kcal/mol)**

| isomer | relative enthalpy (kcal/mol) |
| --- | --- |
| CCC[C@H](C)OC(=O)CC(=O)O | 0.0 |
| CCCC(=O)OC(=O)CCCO | 13.2 |
| CC(=O)CC(=O)O[C@H](C)CCO | 17.7 |
| COCC(=O)O[C@H](C)CC(C)=O | 30.3 |
| C[C@H](CCO)OC(=O)C[C@@H]1CO1 | 46.6 |

**C2H5ClN2 (±0.15 kcal/mol)**

| isomer | relative enthalpy (kcal/mol) |
| --- | --- |
| N[N@]1C[C@H]1Cl | 0.0 |
| N[N@]1C[C@@H]1Cl | 0.0 |

**C5H11NO3S (±0.2 kcal/mol)**

| isomer | relative enthalpy (kcal/mol) |
| --- | --- |
| CCN[C@H](C(=O)O)[S@@](C)=O | 0.0 |
| CCN[C@H](C(=O)O)[S@](C)=O | 1.9 |

**C9H16O2 (±0.2 kcal/mol)**

| isomer | relative enthalpy (kcal/mol) |
| --- | --- |
| CC[C@H]1CC[C@H](C(=O)OC)C1 | 0.0 |
| CC[C@H]1CC[C@@H](C(=O)OC)C1 | 0.0 |